Computed enthalpies of homolysis (gas phase, 298.15 K, from a machine-learned potential, ±1.9 kJ/mol):

**ClCCCBr**

bond	radicals formed	enthalpy of homolysis (kJ/mol)
C-Br	[CH2]CCCl + [Br]	300
C-Cl	[Cl] + [CH2]CCBr	357
C-C	[CH2]Cl + [CH2]CBr	364
C-C	[CH2]CCl + [CH2]Br	376
C-H	ClC[CH]CBr + [H]	408
C-H	Cl[CH]CCBr + [H]	411
C-H	ClCC[CH]Br + [H]	416

**CC(C)CCCC#N**

bond	radicals formed	enthalpy of homolysis (kJ/mol)
C-C	[CH2]CC(C)C + [CH2]C#N	349
C-C	C[CH]C + [CH2]CCC#N	367
C-C	[CH3] + C[CH]CCCC#N	369
C-C	[CH2]C(C)C + [CH2]CC#N	379
C-H	CC(C)CC[CH]C#N + [H]	388
C-H	C[C](C)CCCC#N + [H]	404
C-H	CC(C)C[CH]CC#N + [H]	417
C-H	CC(C)[CH]CCC#N + [H]	418
C-H	[CH2]C(C)CCCC#N + [H]	425
C-C	[CH2]CCC(C)C + [C]#N	509

**CN=C(CC#N)OC**

bond	radicals formed	enthalpy of homolysis (kJ/mol)
C-O	CN=C([O])CC#N + [CH3]	301
C-N	[CH3] + COC(=[N])CC#N	337
C-C	CN=[C]OC + [CH2]C#N	353
C-H	CN=C([CH]C#N)OC + [H]	374
C-H	[CH2]N=C(CC#N)OC + [H]	375
C-O	CN=[C]CC#N + C[O]	402
C-H	[CH2]OC(CC#N)=NC + [H]	416
C-C	[CH2]C(=NC)OC + [C]#N	466